# Geometry, calculated (isolated molecules, Å, at the energy minimum)

39
C15H20N2O2
C 1.20 1.18 -0.98
H 2.52 -1.19 -0.49
H 0.54 0.73 -3.55
H 2.09 -3.88 1.71
H 2.02 -1.17 -4.21
H 1.28 0.74 2.50
C -3.64 2.38 1.14
C 0.27 1.05 2.24
H 0.18 -0.95 0.39
H -0.41 -1.87 -0.99
H -2.87 1.13 3.50
H -5.40 3.05 1.85
H -0.25 -0.82 -3.35
C 1.93 -2.89 1.27
C 0.27 0.11 -1.50
C -0.78 0.88 3.13
C 1.95 -2.19 -2.30
N -4.54 2.61 2.13
H 1.04 -2.45 1.72
C -2.29 1.90 1.57
C 0.56 -0.19 -2.97
O 1.79 -3.08 -0.12
H 1.18 -2.90 -2.62
O -3.92 2.53 -0.04
C 0.37 -1.18 -0.66
C 0.04 1.62 0.99
H -0.59 0.41 4.09
H 2.79 -2.26 1.50
H -1.45 2.53 -0.29
H -0.75 0.49 -1.40
C 1.72 -1.86 -0.84
C -1.24 2.06 0.67
H -4.23 2.77 3.07
N 1.12 1.84 0.11
H 2.05 1.44 -1.61
C 1.88 -0.92 -3.16
H 2.92 -2.68 -2.41
C -2.06 1.30 2.81
H 2.72 -0.27 -2.89

Structure: CO[C@H]1CCC[C@H](/C=N\c2cccc(C(N)=O)c2)C1

27
C10H15BO
H -2.11 0.61 2.25
C 1.14 0.55 1.42
C -1.30 0.00 1.84
H 0.19 3.67 -0.65
C 2.13 1.33 0.84
H 2.57 3.05 -0.37
C 0.16 -1.11 -2.06
H -2.49 -0.25 -0.21
H -0.29 -0.12 -1.90
H 0.26 -1.25 -3.13
C -0.54 2.02 0.52
H -1.69 -2.15 -1.97
H 3.17 1.06 0.97
C -0.21 0.89 1.28
C 0.46 2.80 -0.06
H -0.89 -0.64 2.61
B -1.66 -0.74 0.50
H -0.28 -3.16 -1.69
H -1.58 -2.84 0.40
H 1.40 -0.32 2.01
H -1.58 2.29 0.39
C 1.80 2.45 0.09
H 0.02 -2.19 0.57
H 1.49 -0.60 -0.73
O 1.48 -1.13 -1.53
C -0.92 -2.04 0.04
C -0.72 -2.19 -1.46

Structure: OCCCBCc1ccccc1

20
C4H9N2O4P
H -1.95 0.11 -1.48
C 1.19 -0.36 1.49
H 2.04 -1.49 2.70
C -0.11 -0.19 0.74
H 0.41 1.56 -0.25
O 1.17 -1.43 2.29
C -1.80 -0.96 -1.37
H -1.92 -1.44 -2.34
H 1.02 -1.02 -2.81
N -0.32 1.19 0.34
O 2.13 0.38 1.36
H -2.56 -1.36 -0.70
H 0.48 0.54 -2.19
N -0.45 2.10 1.40
P -0.13 -1.36 -0.73
O -0.21 3.26 1.13
H -0.94 -0.50 1.38
H 1.90 -0.27 -1.49
C 0.91 -0.42 -1.91
O -0.85 1.66 2.46

Structure: CP(C)[C@H](N[N+](=O)[O-])C(=O)O

15
C6H8O
C 0.47 -0.53 0.53
C -1.41 0.33 -0.79
C 0.07 0.87 0.96
H -2.38 -0.07 -0.49
C 1.97 -0.65 0.40
H 2.54 -0.43 1.32
H 0.19 -1.24 1.32
O 2.55 -0.96 -0.62
H 0.37 -0.60 -1.60
H 0.55 1.39 1.78
H -0.71 -1.75 -0.85
C -0.94 1.33 0.23
H -1.40 2.30 0.37
C -0.31 -0.75 -0.77
H -1.54 0.77 -1.78

Structure: O=C[C@H]1C=CCC1